# Geometry (computed, gas phase, Å, at the energy minimum)

20
C5H5N5O5
H 3.02 -2.39 -1.36
N -0.51 -1.37 -0.73
O 1.94 -0.59 1.06
C -0.06 -0.16 -0.78
N 1.04 0.29 -1.45
O 2.94 -0.02 -2.57
C 2.19 -0.40 -1.68
H -3.59 2.92 2.74
C 2.55 -1.57 -0.83
O -3.69 1.98 2.61
N 2.51 -1.69 0.44
H 1.60 1.33 -2.86
H 2.01 -0.82 1.99
N -2.67 1.67 1.73
O -0.74 0.71 -0.01
O 0.80 1.36 -2.30
N -1.57 -1.33 0.17
C -1.68 -0.10 0.54
C -2.68 0.43 1.45
H -3.40 -0.27 1.85

Structure: O=C(/C=N\O)N(O)c1nnc(/C=N/O)o1